One bond to hydrogen stretched or pressed: calculated positions (nm) and forces (kJ/mol/nm, ±9); atoms in the order of the SMILES, hydrogens last

molecule	bond	relaxed length (nm)	length (nm)	force on H, away from its neighbour (kJ/mol/nm)	energy above the relaxed shape (kJ/mol)
COO[C@@H]1C[C@H](C(N)=O)CO1	C5–H16	0.1086	0.0957	6222	35.5
O=C(/C=C(\O)c1cccs1)CCl	O5–H14	0.0998	0.0918	3567	12.4

COO[C@@H]1C[C@H](C(N)=O)CO1

atom x y z Fx Fy Fz
C1 -0.0260 0.2505 -0.0445 -1 -7 16
O2 -0.0471 0.1237 -0.1050 -12 0 3
O3 0.0756 0.0917 -0.1756 1 -32 -22
C4 0.1348 -0.0162 -0.1081 62 -24 91
C5 0.0398 -0.1333 -0.0817 4721 -314 3580
C6 0.0074 -0.1228 0.0677 58 -1 52
C7 -0.1176 -0.0429 0.1031 -7 -22 -18
N8 -0.2327 -0.0881 0.0454 43 -2 2
O9 -0.1179 0.0467 0.1850 0 16 14
C10 0.1337 -0.0577 0.1218 22 13 3
O11 0.1857 0.0234 0.0163 6 1 26
H12 0.0562 0.2458 0.0266 -4 0 -9
H13 -0.0070 0.3259 -0.1207 1 1 1
H14 -0.1191 0.2715 0.0077 2 -3 -5
H15 0.2166 -0.0416 -0.1757 3 8 -5
H16 -0.0358 -0.1283 -0.1402 -4949 349 -3756
H17 0.0922 -0.2267 -0.1013 77 4 55
H18 -0.0068 -0.2218 0.1113 6 0 4
H19 -0.2285 -0.1430 -0.0383 -3 -6 -15
H20 -0.3139 -0.0304 0.0582 -20 12 -7
H21 0.2078 -0.1333 0.1488 -15 12 -2
H22 0.1130 0.0064 0.2071 9 -6 -9

O=C(/C=C(\O)c1cccs1)CCl

atom x y z Fx Fy Fz
O1 0.2921 0.0854 -0.0081 -165 144 208
C2 0.1999 0.1225 0.0667 349 -40 -137
C3 0.0670 0.0716 0.0579 -105 -79 -67
C4 0.0367 -0.0224 -0.0372 -289 79 190
O5 0.1269 -0.0684 -0.1223 -2965 -1668 -805
C6 -0.0955 -0.0801 -0.0545 42 18 6
C7 -0.1323 -0.1712 -0.1506 24 -4 -7
C8 -0.2687 -0.2077 -0.1412 -28 -38 -26
C9 -0.3325 -0.1440 -0.0383 -5 16 14
S10 -0.2280 -0.0396 0.0474 -7 2 -1
C11 0.2399 0.2264 0.1696 -1 6 7
Cl12 0.1095 0.2855 0.2747 -10 9 15
H13 -0.0093 0.1074 0.1251 -6 -21 -17
H14 0.2050 -0.0249 -0.1015 3163 1557 607
H15 -0.0629 -0.2090 -0.2239 -4 4 1
H16 -0.3175 -0.2777 -0.2072 9 13 12
H17 -0.4355 -0.1530 -0.0083 10 -1 -3
H18 0.3169 0.1834 0.2330 -9 0 -2
H19 0.2816 0.3117 0.1169 -4 3 2